Electron affinities of radicals, calculated (isolated molecules, 298.15 K, ±2 kJ/mol)

radical: anion | electron affinity (kJ/mol)
CS(=O)[C]1C=COC=C1: CS(=O)[C-]1C=COC=C1 | 112
CS(=O)(=O)[C]1C=COC=C1: CS(=O)(=O)[C-]1C=COC=C1 | 142
[CH2]S(=O)C1C=COC=C1: [CH2-]S(=O)C1C=COC=C1 | 185
[CH2]S(=O)(=O)C1C=COC=C1: [CH2-]S(=O)(=O)C1C=COC=C1 | 229